Calculated torsional profiles (gas phase, the rest relaxed at each angle, atoms numbered as in the SMILES, hydrogens last, from a machine-learned potential, ±0.1 kcal/mol):

C=Cc1cccc(OC)c1

| C1-C2-C3-C4 angle (degrees) | relative energy (kcal/mol) |
| --- | --- |
| 0 | 0.3 |
| 15 | 0.3 |
| 30 | 0.5 |
| 45 | 1.2 |
| 60 | 2.2 |
| 75 | 3.2 |
| 90 | 3.7 |
| 105 | 3.3 |
| 120 | 2.2 |
| 135 | 1.1 |
| 150 | 0.4 |
| 165 | 0.1 |
| 180 | 0.0 |
| 195 | 0.1 |
| 210 | 0.4 |
| 225 | 1.1 |
| 240 | 2.2 |
| 255 | 3.3 |
| 270 | 3.7 |
| 285 | 3.2 |
| 300 | 2.2 |
| 315 | 1.2 |
| 330 | 0.5 |
| 345 | 0.3 |

C[Si](C)(C)c1cc(=O)[nH]c(=O)[nH]1

| C1-Si2-C5-C6 angle (degrees) | relative energy (kcal/mol) |
| --- | --- |
| 0 | 0.0 |
| 15 | 0.1 |
| 30 | 0.2 |
| 45 | 0.3 |
| 60 | 0.4 |
| 75 | 0.3 |
| 90 | 0.2 |
| 105 | 0.1 |
| 120 | 0.0 |
| 135 | 0.1 |
| 150 | 0.2 |
| 165 | 0.3 |
| 180 | 0.4 |
| 195 | 0.3 |
| 210 | 0.2 |
| 225 | 0.1 |
| 240 | 0.0 |
| 255 | 0.1 |
| 270 | 0.2 |
| 285 | 0.3 |
| 300 | 0.4 |
| 315 | 0.3 |
| 330 | 0.2 |
| 345 | 0.1 |

C=CC[C@@H]1NC(=O)NC1=O

| C1-C2-C3-C4 angle (degrees) | relative energy (kcal/mol) |
| --- | --- |
| 0 | 0.9 |
| 15 | 1.6 |
| 30 | 3.1 |
| 45 | 3.8 |
| 60 | 3.0 |
| 75 | 1.7 |
| 90 | 0.6 |
| 105 | 0.0 |
| 120 | 0.1 |
| 135 | 0.7 |
| 150 | 1.7 |
| 165 | 2.8 |
| 180 | 3.4 |
| 195 | 3.2 |
| 210 | 2.4 |
| 225 | 1.6 |
| 240 | 1.2 |
| 255 | 1.2 |
| 270 | 1.6 |
| 285 | 2.1 |
| 300 | 2.5 |
| 315 | 2.3 |
| 330 | 1.6 |
| 345 | 0.9 |